# Bond dissociation enthalpies (calculated, gas phase, 298.15 K, from a machine-learned potential, ±0.02 eV)

## NCc1nc(Br)c[nH]1

bond: radicals formed | bond dissociation enthalpy (eV)
C-H: NCc1nc(Br)[c][nH]1 + hydrogen atom, [H] | 5.283
C-C: [CH2]N + Brc1c[nH][c]n1 | 4.547
N-H: [NH]Cc1nc(Br)c[nH]1 + hydrogen atom, [H] | 4.335
N-H: NCC1=NC(Br)=C[N]1 + hydrogen atom, [H] | 4.019
C-Br: NCc1n[c]c[nH]1 + bromine atom, [Br] | 3.703
C-H: N[CH]c1nc(Br)c[nH]1 + hydrogen atom, [H] | 3.536
C-N: amino radical, [NH2] + [CH2]c1nc(Br)c[nH]1 | 3.261

## NCc1nc(C(=O)O)c[nH]1

C-H: NCc1nc(C(=O)O)[c][nH]1 + hydrogen atom, [H] | 5.301
C-C: NCc1n[c]c[nH]1 + O=[C]O | 4.935
O-H: NCc1nc(C([O])=O)c[nH]1 + hydrogen atom, [H] | 4.819
C-O: NCc1nc([C]=O)c[nH]1 + hydroxyl radical, [OH] | 4.810
C-C: [CH2]N + O=C(O)c1c[nH][c]n1 | 4.577
N-H: [NH]Cc1nc(C(=O)O)c[nH]1 + hydrogen atom, [H] | 4.346
N-H: NCC1=NC(C(=O)O)=C[N]1 + hydrogen atom, [H] | 4.313
C-H: N[CH]c1nc(C(=O)O)c[nH]1 + hydrogen atom, [H] | 3.677
C-N: amino radical, [NH2] + [CH2]c1nc(C(=O)O)c[nH]1 | 3.306

## NCc1nc(C(F)(F)F)c[nH]1

C-F: NCc1nc([C](F)F)c[nH]1 + fluorine atom, [F] | 5.287
C-H: NCc1nc(C(F)(F)F)[c][nH]1 + hydrogen atom, [H] | 5.272
C-C: NCc1n[c]c[nH]1 + F[C](F)F | 5.039
C-C: [CH2]N + FC(F)(F)c1c[nH][c]n1 | 4.568
N-H: [NH]Cc1nc(C(F)(F)F)c[nH]1 + hydrogen atom, [H] | 4.338
N-H: NCC1=NC(C(F)(F)F)=C[N]1 + hydrogen atom, [H] | 4.333
C-H: N[CH]c1nc(C(F)(F)F)c[nH]1 + hydrogen atom, [H] | 3.555
C-N: amino radical, [NH2] + [CH2]c1nc(C(F)(F)F)c[nH]1 | 3.321

## NCc1nc(C=O)c[nH]1

C-H: NCc1nc(C=O)[c][nH]1 + hydrogen atom, [H] | 5.265
C-C: NCc1n[c]c[nH]1 + formyl radical, [CH]=O | 4.582
C-C: [CH2]N + O=Cc1c[nH][c]n1 | 4.535
N-H: [NH]Cc1nc(C=O)c[nH]1 + hydrogen atom, [H] | 4.338
N-H: NCC1=NC(C=O)=C[N]1 + hydrogen atom, [H] | 4.245
C-H: NCc1nc([C]=O)c[nH]1 + hydrogen atom, [H] | 3.988
C-H: N[CH]c1nc(C=O)c[nH]1 + hydrogen atom, [H] | 3.555
C-N: amino radical, [NH2] + [CH2]c1nc(C=O)c[nH]1 | 3.302

## NCc1nc(Cc2ccccc2)c[nH]1

C-H: NCc1nc(Cc2ccccc2)[c][nH]1 + hydrogen atom, [H] | 5.234
C-H: NCc1nc(Cc2cc[c]cc2)c[nH]1 + hydrogen atom, [H] | 4.890
C-H: NCc1nc(Cc2[c]cccc2)c[nH]1 + hydrogen atom, [H] | 4.889
C-H: NCc1nc(Cc2c[c]ccc2)c[nH]1 + hydrogen atom, [H] | 4.875
C-C: [CH2]N + [c]1nc(Cc2ccccc2)c[nH]1 | 4.475
N-H: [NH]Cc1nc(Cc2ccccc2)c[nH]1 + hydrogen atom, [H] | 4.326
C-C: NCc1n[c]c[nH]1 + benzyl radical, [CH2]c1ccccc1 | 4.216
N-H: NCC1=NC(Cc2ccccc2)=C[N]1 + hydrogen atom, [H] | 4.054
C-C: [CH2]c1c[nH]c(CN)n1 + phenyl radical, [c]1ccccc1 | 3.986
C-H: N[CH]c1nc(Cc2ccccc2)c[nH]1 + hydrogen atom, [H] | 3.659
C-H: NCc1nc([CH]c2ccccc2)c[nH]1 + hydrogen atom, [H] | 3.565
C-N: amino radical, [NH2] + [CH2]c1nc(Cc2ccccc2)c[nH]1 | 3.241

## NCc1nc(F)c[nH]1

C-F: NCc1n[c]c[nH]1 + fluorine atom, [F] | 5.626
C-H: NCc1nc(F)[c][nH]1 + hydrogen atom, [H] | 5.299
C-C: [CH2]N + Fc1c[nH][c]n1 | 4.552
N-H: [NH]Cc1nc(F)c[nH]1 + hydrogen atom, [H] | 4.333
N-H: NCC1=NC(F)=C[N]1 + hydrogen atom, [H] | 3.972
C-H: N[CH]c1nc(F)c[nH]1 + hydrogen atom, [H] | 3.526
C-N: amino radical, [NH2] + [CH2]c1nc(F)c[nH]1 | 3.227

## NCc1nc(N)c[nH]1

C-H: NCc1nc(N)[c][nH]1 + hydrogen atom, [H] | 4.851
C-N: NCc1n[c]c[nH]1 + amino radical, [NH2] | 4.682
C-C: [CH2]N + Nc1c[nH][c]n1 | 4.502
N-H: [NH]Cc1nc(N)c[nH]1 + hydrogen atom, [H] | 4.325
N-H: [NH]c1c[nH]c(CN)n1 + hydrogen atom, [H] | 3.702
N-H: NCC1=NC(N)=C[N]1 + hydrogen atom, [H] | 3.557
C-H: N[CH]c1nc(N)c[nH]1 + hydrogen atom, [H] | 3.505
C-N: amino radical, [NH2] + [CH2]c1nc(N)c[nH]1 | 3.156

## NCc1nc(S)c[nH]1

C-H: NCc1nc(S)[c][nH]1 + hydrogen atom, [H] | 5.181
C-C: [CH2]N + Sc1c[nH][c]n1 | 4.503
N-H: [NH]Cc1nc(S)c[nH]1 + hydrogen atom, [H] | 4.331
C-S: NCc1n[c]c[nH]1 + sulfanyl radical, [SH] | 4.010
N-H: NCC1=NC(S)=C[N]1 + hydrogen atom, [H] | 3.828
C-H: N[CH]c1nc(S)c[nH]1 + hydrogen atom, [H] | 3.661
S-H: NCc1nc([S])c[nH]1 + hydrogen atom, [H] | 3.344
C-N: amino radical, [NH2] + [CH2]c1nc(S)c[nH]1 | 3.241